Computed heats of reaction (gas phase, 298.15 K, machine-learned potential, ±4 kJ/mol):

reaction: type | reaction enthalpy (kJ/mol) | Gibbs energy of reaction (kJ/mol)
- O=C(NCCO)c1cccc(CO)c1 + ClCl → O=C(NCCO)c1cccc(CO)c1Cl + Cl: chlorination of the aromatic ring | -110 | -107
- O=C(NCCO)c1cccc(CO)c1 + C → Cc1cccc(CO)c1 + O=CNCCO: exchange of groups with methane | 36 | 23
- O=C(NCCO)c1cccc(Cl)c1 + O → NCCO + O=C(O)c1cccc(Cl)c1: hydrolysis of the C(=O)-N bond | 22 | 15
- O=C(NCCO)c1cccc(Cl)c1 + ClCl → O=C(NCC(O)Cl)c1cccc(Cl)c1 + Cl: chlorination of a saturated carbon | -149 | -143
- O=C(NCCO)c1cccc(O)c1 + ClCl → O=C(NCC(O)Cl)c1cccc(O)c1 + Cl: chlorination of a saturated carbon | -146 | -141
- O=C(NCCO)c1cccc(O)c1 + O[N+](=O)[O-] → O=C(NCCO)c1ccc([N+](=O)[O-])c(O)c1 + O: nitration of the aromatic ring with nitric acid | -133 | -126
- O=C(NCCO)c1cccc([N+](=O)[O-])c1 + ClCl → O=C(NCC(O)Cl)c1cccc([N+](=O)[O-])c1 + Cl: chlorination of a saturated carbon | -149 | -143
- O=C(NCCO)c1cccc([N+](=O)[O-])c1 + 3 [H][H] → Nc1cccc(C(=O)NCCO)c1 + 2 O: reduction of the nitro group with hydrogen | -465 | -451
- O=C(NCCc1ccccc1)c1cccc(F)c1 + ClCl → O=C(NC(Cl)Cc1ccccc1)c1cccc(F)c1 + Cl: chlorination of a saturated carbon | -130 | -126
- O=C(NCCc1ccccc1)c1cccc(F)c1 + C → CCNC(=O)c1cccc(F)c1 + Cc1ccccc1: exchange of groups with methane | 19 | 2
- O=C(NCCl)c1cccc(-c2ccccc2)c1 + ClCl → O=C(NCCl)c1cccc(-c2ccc(Cl)cc2)c1 + Cl: chlorination of the aromatic ring | -123 | -120
- O=C(NCCl)c1cccc(-c2ccccc2)c1 + O[N+](=O)[O-] → O=C(NCCl)c1cc(-c2ccccc2)cc([N+](=O)[O-])c1 + O: nitration of the aromatic ring with nitric acid | -124 | -118
- O=C(NCCl)c1cccc(Br)c1 + Cl → O=C(NCCl)c1cccc(Cl)c1 + Br: exchange of bromine for chlorine | 4 | 4
- O=C(NCCl)c1cccc(Br)c1 + C → Cc1cccc(Br)c1 + O=CNCCl: exchange of groups with methane | 36 | 22
- O=C(NCCl)c1cccc(C(F)(F)F)c1 + ClCl → O=C(NC(Cl)Cl)c1cccc(C(F)(F)F)c1 + Cl: chlorination of a saturated carbon | -108 | -105
- O=C(NCCl)c1cccc(C(F)(F)F)c1 + C → Cc1cccc(C(F)(F)F)c1 + O=CNCCl: exchange of groups with methane | 35 | 20